Acidities of CSC1CCC(O)C(SC)C1 (calculated, gas phase, 298.15 K, ±2 kJ/mol)

ion formed: atom; deprotonation enthalpy (kJ/mol)
- CSC1CCC([O-])C(SC)C1: O; 1533.0